Weakest bonds, calculated (gas phase, 298.15 K, ±0.02 eV)

molecule: weakest bond, bond dissociation enthalpy (eV)
O=[N+]([O-])N1CCC(c2ccccc2)CC1: N-N, 2.120
CS(=O)(=O)CCCCC(=O)OO: O-O, 1.997
O=C(CC=CCCl)OO: O-O, 1.996